**Reaction energies, computed (gas phase, 298.15 K, ±3 kJ/mol)**

| reaction | type | heat of reaction (kJ/mol) |
| --- | --- | --- |
| N#CCC#CCC1CC1 + ClCl (chlorine) = N#CCC#CCC1(Cl)CC1 + Cl (hydrogen chloride) | chlorination of a saturated carbon | -125 |
| N#CCC#CCC1CC1 + [H][H] (hydrogen) = N#CCC=CCC1CC1 | hydrogenation of the C#C bond to C=C | -178 |
| N#CCC#CCC1CC1 + [H][H] (hydrogen) = CC(C)CC#CCC#N | opening of the three-membered ring with hydrogen | -162 |
| N#CCC#CCC1CC1 + O (water) = NC(=O)CC#CCC1CC1 | addition of water to the C≡N bond | -92 |
| N#CCC#CCC1CC1 + C (methane) = C#CCC#N (cyanomethylacetylene) + CCC1CC1 (ethylcyclopropane) | exchange of groups with methane | 30 |
| N#CCC#CCC1CC1 + ClCl (chlorine) = N#CCC#CCC1CC1Cl + Cl (hydrogen chloride) | chlorination of a saturated carbon | -118 |
| N#CCC#CCC1CC1 + [H][H] (hydrogen) = CCCCC#CCC#N | opening of the three-membered ring with hydrogen | -153 |
| N#CCC#CCC1CC1 + C (methane) = CC#CCC1CC1 + CC#N (acetonitrile) | exchange of groups with methane | -12 |
| Cn1ncnc1N + ClCl (chlorine) = Nc1ncnn1CCl + Cl (hydrogen chloride) | chlorination of a saturated carbon | -119 |
| Cn1ncnc1N + ClCl (chlorine) = Cn1nc(Cl)nc1N + Cl (hydrogen chloride) | chlorination of the aromatic ring | -115 |
| Cn1ncnc1N + O[N+](=O)[O-] (nitric acid) = Cn1nc([N+](=O)[O-])nc1N + O (water) | nitration of the aromatic ring with nitric acid | -99 |
| CC(=O)Nc1nnn[nH]1 + C (methane) = CC (ethane) + O=CNc1nnn[nH]1 | exchange of groups with methane | 42 |
| CC(=O)Nc1nnn[nH]1 + ClCl (chlorine) = O=C(CCl)Nc1nnn[nH]1 + Cl (hydrogen chloride) | chlorination of a saturated carbon | -105 |
| CC(=O)Nc1nnn[nH]1 + O (water) = CC(=O)O (acetic acid) + Nc1nnn[nH]1 | hydrolysis of the C(=O)-N bond | 20 |
| Cc1cccc(NCC(C)(C)C)c1 + ClCl (chlorine) = Cc1cccc(NCC(C)(C)C)c1Cl + Cl (hydrogen chloride) | chlorination of the aromatic ring | -134 |
| Cc1cccc(NCC(C)(C)C)c1 + O[N+](=O)[O-] (nitric acid) = Cc1ccc([N+](=O)[O-])c(NCC(C)(C)C)c1 + O (water) | nitration of the aromatic ring with nitric acid | -145 |
| Cc1cccc(NCC(C)(C)C)c1 + C (methane) = CC(C)C (isobutane) + CCNc1cccc(C)c1 | exchange of groups with methane | 19 |
| Cc1cccc(NCC(C)(C)C)c1 + ClCl (chlorine) = Cc1cccc(NCC(C)(C)CCl)c1 + Cl (hydrogen chloride) | chlorination of a saturated carbon | -125 |
| Cc1cccc(NCC(C)(C)C)c1 + O[N+](=O)[O-] (nitric acid) = Cc1cc(NCC(C)(C)C)ccc1[N+](=O)[O-] + O (water) | nitration of the aromatic ring with nitric acid | -131 |
| Cc1cccc(NCC(C)(C)C)c1 + ClCl (chlorine) = CC(C)(C)CNc1cccc(CCl)c1 + Cl (hydrogen chloride) | chlorination of a saturated carbon | -116 |
| Cc1cccc(NCC(C)(C)C)c1 + ClCl (chlorine) = Cc1ccc(Cl)c(NCC(C)(C)C)c1 + Cl (hydrogen chloride) | chlorination of the aromatic ring | -131 |
| COC(=O)C1CN(C#N)CCO1 + C (methane) = CC1CN(C#N)CCO1 + COC=O (methyl formate) | exchange of groups with methane | 14 |
| COC(=O)C1CN(C#N)CCO1 + ClCl (chlorine) = COC(=O)C1OCCN(C#N)C1Cl + Cl (hydrogen chloride) | chlorination of a saturated carbon | -124 |
| COC(=O)C1CN(C#N)CCO1 + O (water) = COC(=O)C1CN(C(N)=O)CCO1 | addition of water to the C≡N bond | -128 |
| COC(=O)C1CN(C#N)CCO1 + ClCl (chlorine) = COC(=O)C1(Cl)CN(C#N)CCO1 + Cl (hydrogen chloride) | chlorination of a saturated carbon | -122 |
| COC(=O)C1CN(C#N)CCO1 + O (water) = CO (methanol) + N#CN1CCOC(C(=O)O)C1 | hydrolysis of the C(=O)-O bond | 21 |
| ClC1CC2CCOCC12 + [H][H] (hydrogen) = CC1CCOCC1CCl | opening of the four-membered ring with hydrogen | -139 |
| ClC1CC2CCOCC12 + ClCl (chlorine) = ClC1CC2CC(Cl)C2CO1 + Cl (hydrogen chloride) | chlorination of a saturated carbon | -129 |
| ClC1CC2CCOCC12 + [H][H] (hydrogen) = CC(Cl)C1CCCOC1 | opening of the four-membered ring with hydrogen | -141 |
| ClC1CC2CCOCC12 = C1=C2COCCC2C1 + Cl (hydrogen chloride) | loss of hydrogen chloride | 97 |
| ClC1CC2CCOCC12 = C1=CC2COCCC12 + Cl (hydrogen chloride) | loss of hydrogen chloride | 100 |
| ClC1CC2CCOCC12 + O (water) = OC1CC2CCOCC12 + Cl (hydrogen chloride) | exchange of chlorine for hydroxyl | 24 |
| ClC1CC2CCOCC12 + ClCl (chlorine) = ClC1(Cl)CC2CCOCC21 + Cl (hydrogen chloride) | chlorination of a saturated carbon | -112 |
| CNC(=O)C(N)CCl + ClCl (chlorine) = CNC(=O)C(N)C(Cl)Cl + Cl (hydrogen chloride) | chlorination of a saturated carbon | -117 |
| CNC(=O)C(N)CCl = C=C(N)C(=O)NC + Cl (hydrogen chloride) | loss of hydrogen chloride | 40 |
| CNC(=O)C(N)CCl + ClCl (chlorine) = NC(CCl)C(=O)NCCl + Cl (hydrogen chloride) | chlorination of a saturated carbon | -124 |
| CNC(=O)C(N)CCl + C (methane) = CCl (chloromethane) + CNC(=O)C(C)N | exchange of groups with methane | 21 |
| CNC(=O)C(N)CCl + C (methane) = CC(N)CCl + CNC=O | exchange of groups with methane | 40 |
| CNC(=O)C(N)CCl + O (water) = CNC(=O)C(N)CO + Cl (hydrogen chloride) | exchange of chlorine for hydroxyl | 16 |
| CNC(=O)C(N)CCl + O (water) = CN (methylamine) + NC(CCl)C(=O)O | hydrolysis of the C(=O)-N bond | 40 |